**Computed bond strengths (gas phase, 298.15 K, some bonds left out, ±0.5 kcal/mol)**

**C=C(C)COOC**

bond: radicals formed, bond dissociation enthalpy (kcal/mol)
O-O: C=C(C)C[O] + C[O], 38.4
C-O: [CH2]C(=C)C + CO[O], 55.2
C-O: C=C(C)CO[O] + [CH3], 67.1
C-H: [CH2]C(=C)COOC + [H], 88.9
C-C: C=[C]COOC + [CH3], 101.0
C-H: [CH]=C(C)COOC + [H], 111.9

**COC(=O)c1csc(Cc2ccccc2)n1**

C-H: COC(=O)c1csc([CH]c2ccccc2)n1 + [H], 80.5
C-O: [CH3] + [O]C(=O)c1csc(Cc2ccccc2)n1, 87.6
C-C: [CH2]c1nc(C(=O)OC)cs1 + [c]1ccccc1, 90.8
C-C: COC(=O)c1cs[c]n1 + [CH2]c1ccccc1, 92.5
C-H: [CH2]OC(=O)c1csc(Cc2ccccc2)n1 + [H], 99.1
C-O: C[O] + O=[C]c1csc(Cc2ccccc2)n1, 100.2
C-C: CO[C]=O + [c]1csc(Cc2ccccc2)n1, 107.6
C-H: COC(=O)c1csc(Cc2[c]cccc2)n1 + [H], 112.8
C-H: COC(=O)c1csc(Cc2c[c]ccc2)n1 + [H], 112.8
C-H: COC(=O)c1csc(Cc2cc[c]cc2)n1 + [H], 113.1
C-H: COC(=O)c1[c]sc(Cc2ccccc2)n1 + [H], 119.6

**CC#Cc1ccc(CCl)cc1**

C-Cl: [CH2]c1ccc(C#CC)cc1 + [Cl], 70.4
C-H: CC#Cc1ccc([CH]Cl)cc1 + [H], 85.3
C-H: [CH2]C#Cc1ccc(CCl)cc1 + [H], 88.3
C-C: CC#Cc1cc[c]cc1 + [CH2]Cl, 101.0
C-H: CC#Cc1c[c]c(CCl)cc1 + [H], 113.2
C-H: CC#Cc1[c]cc(CCl)cc1 + [H], 114.0
C-C: [CH3] + [C]#Cc1ccc(CCl)cc1, 123.7
C-C: [C]#CC + ClCc1cc[c]cc1, 139.8

**C=C(O)Cc1cccs1**

C-H: C=C(O)[CH]c1cccs1 + [H], 80.4
O-H: C=C([O])Cc1cccs1 + [H], 85.0
C-C: C=[C]O + [CH2]c1cccs1, 86.9
C-C: [CH2]C(=C)O + [c]1cccs1, 95.5
C-O: C=[C]Cc1cccs1 + [OH], 109.9
C-H: [CH]=C(O)Cc1cccs1 + [H], 113.6
C-H: C=C(O)Cc1c[c]cs1 + [H], 115.4
C-H: C=C(O)Cc1[c]ccs1 + [H], 115.5
C-H: C=C(O)Cc1cc[c]s1 + [H], 117.6

**NC(C(=O)NCC1CO1)C1CCC1**

C-C: N[CH]C(=O)NCC1CO1 + [CH]1CCC1, 75.1
C-C: N[CH]C1CCC1 + O=[C]NCC1CO1, 82.6
C-N: [NH2] + O=C([CH]C1CCC1)NCC1CO1, 82.9
C-H: N[C](C(=O)NCC1CO1)C1CCC1 + [H], 84.2
C-C: [CH2]NC(=O)C(N)C1CCC1 + [CH]1CO1, 89.4
C-H: NC(C(=O)N[CH]C1CO1)C1CCC1 + [H], 90.6
C-N: [NH]C(=O)C(N)C1CCC1 + [CH2]C1CO1, 96.3
C-H: NC([C]1CCC1)C(=O)NCC1CO1 + [H], 98.4
C-N: NC([C]=O)C1CCC1 + [NH]CC1CO1, 99.1
C-H: NC(C(=O)NCC1CO1)C1[CH]CC1 + [H], 99.8
C-H: NC(C(=O)NCC1CO1)C1C[CH]C1 + [H], 99.9
N-H: [NH]C(C(=O)NCC1CO1)C1CCC1 + [H], 100.4
C-H: NC(C(=O)NC[C]1CO1)C1CCC1 + [H], 103.2
C-H: NC(C(=O)NCC1[CH]O1)C1CCC1 + [H], 104.5
N-H: NC(C(=O)[N]CC1CO1)C1CCC1 + [H], 110.7

**NC(=O)CC=CC(=O)CC=O**

C-C: N[C]=O + [CH2]C=CC(=O)CC=O, 70.9
C-C: [CH2]C(=O)C=CCC(N)=O + [CH]=O, 75.6
C-C: NC(=O)CC=C[C]=O + [CH2]C=O, 76.9
C-H: NC(=O)[CH]C=CC(=O)CC=O + [H], 82.8
C-H: NC(=O)CC=CC(=O)C[C]=O + [H], 90.0
C-H: NC(=O)CC=CC(=O)[CH]C=O + [H], 90.0
C-C: [CH]=CCC(N)=O + O=[C]CC=O, 99.1
C-C: [CH2]C(N)=O + [CH]=CC(=O)CC=O, 99.5
C-N: [NH2] + O=[C]CC=CC(=O)CC=O, 100.5
C-H: NC(=O)C[C]=CC(=O)CC=O + [H], 106.2
C-H: NC(=O)CC=[C]C(=O)CC=O + [H], 110.1
N-H: [NH]C(=O)CC=CC(=O)CC=O + [H], 114.3

**C#CC(C)=CBr**

C-Br: [CH]=C(C)C#C + [Br], 82.0
C-H: C#CC([CH2])=CBr + [H], 88.2
C-C: C#C[C]=CBr + [CH3], 92.0
C-H: C#CC(C)=[C]Br + [H], 110.1
C-H: [C]#CC(C)=CBr + [H], 130.0
C-C: [C]#C + C[C]=CBr, 132.7

**OCc1ccc(Cl)o1**

C-O: [OH] + [CH2]c1ccc(Cl)o1, 77.2
C-H: O[CH]c1ccc(Cl)o1 + [H], 80.9
C-Cl: OCc1cc[c]o1 + [Cl], 101.1
O-H: [O]Cc1ccc(Cl)o1 + [H], 106.3
C-C: [CH2]O + Clc1cc[c]o1, 108.6
C-H: OCc1[c]cc(Cl)o1 + [H], 120.1
C-H: OCc1c[c]c(Cl)o1 + [H], 121.2